Isomers, computed (isolated molecules, 298.15 K):

**C8H13N5O2S (±0.011 eV)**

| isomer | enthalpy above the lowest of these (eV) |
| --- | --- |
| Cc1nc([C@H](/C=N\O/C=N\O)NCN)cs1 | 0.000 |
| Cc1nc([C@H](/C=N/O/C=N\O)NCN)cs1 | 0.035 |
| Cc1nc([C@H](/C=N/O/C=N/O)NCN)cs1 | 0.144 |
| Cc1nc([C@H](/C=N\O/C=N/O)NCN)cs1 | 0.156 |

**C9H16N2O (±0.02 eV)**

| isomer | enthalpy above the lowest of these (eV) |
| --- | --- |
| N#C[C@H](N)[C@@H]1CC[C@@H](CCO)C1 | 0.000 |
| CC[C@H]1CC[C@H](C=O)[C@H]2N[C@H]2N1 | 1.005 |
| O/N=C/[C@]12CCC[C@H]1CCNC2 | 1.232 |